Calculated bond dissociation enthalpy by substituent (isolated molecules, 298.15 K, ±0.6 kcal/mol)

substituent,molecule,product,bond dissociation enthalpy (kcal/mol)
carbamoyl,CN(CC(N)=O)C(=O)CC(=O)O,C[N]CC(N)=O + O=[C]CC(=O)O,92.7
trifluoromethyl,CN(CC(F)(F)F)C(=O)CC(=O)O,C[N]CC(F)(F)F + O=[C]CC(=O)O,93.0
amino,CN(CN)C(=O)CC(=O)O,C[N]CN + O=[C]CC(=O)O,93.9
ethynyl,C#CCN(C)C(=O)CC(=O)O,C#CC[N]C + O=[C]CC(=O)O,94.6
isopropyl,CC(C)CN(C)C(=O)CC(=O)O,C[N]CC(C)C + O=[C]CC(=O)O,94.8
acetyl,CC(=O)CN(C)C(=O)CC(=O)O,C[N]CC(C)=O + O=[C]CC(=O)O,95.3
vinyl,C=CCN(C)C(=O)CC(=O)O,C=CC[N]C + O=[C]CC(=O)O,95.6
methoxycarbonyl,COC(=O)CN(C)C(=O)CC(=O)O,C[N]CC(=O)OC + O=[C]CC(=O)O,97.0

substituent,molecule,product,bond dissociation enthalpy (kcal/mol)
tert-butyl,CC(C)(C)c1ccncc1S(C)(=O)=O,CC(C)(C)c1ccn[c]c1S(C)(=O)=O + [H],106.0
hydroxy,CS(=O)(=O)c1cnccc1O,CS(=O)(=O)c1[c]nccc1O + [H],107.7
hydroxymethyl,CS(=O)(=O)c1cnccc1CO,CS(=O)(=O)c1[c]nccc1CO + [H],107.8
H,CS(=O)(=O)c1cccnc1,CS(=O)(=O)c1[c]nccc1 + [H],108.3
acetoxy,CC(=O)Oc1ccncc1S(C)(=O)=O,CC(=O)Oc1ccn[c]c1S(C)(=O)=O + [H],108.6
amino,CS(=O)(=O)c1cnccc1N,CS(=O)(=O)c1[c]nccc1N + [H],108.6
carbamoyl,CS(=O)(=O)c1cnccc1C(N)=O,CS(=O)(=O)c1[c]nccc1C(N)=O + [H],108.7
cyano,CS(=O)(=O)c1cnccc1C#N,CS(=O)(=O)c1[c]nccc1C#N + [H],110.4

substituent,molecule,product,bond dissociation enthalpy (kcal/mol)
2-furyl,CN(C)C(N)Cc1ccco1,CN(C)[CH]N + [CH2]c1ccco1,67.9
4-chlorophenyl,CN(C)C(N)Cc1ccc(Cl)cc1,CN(C)[CH]N + [CH2]c1ccc(Cl)cc1,70.7
4-pyridyl,CN(C)C(N)Cc1ccncc1,CN(C)[CH]N + [CH2]c1ccncc1,71.0
chloro,CN(C)C(N)CCl,CN(C)[CH]N + [CH2]Cl,81.2
chloromethyl,CN(C)C(N)CCCl,CN(C)[CH]N + [CH2]CCl,82.4
H,CC(N)N(C)C,[CH3] + CN(C)[CH]N,82.4
carboxymethyl,CN(C)C(N)CCC(=O)O,CN(C)[CH]N + [CH2]CC(=O)O,83.1
2-hydroxyethyl,CN(C)C(N)CCCO,CN(C)[CH]N + [CH2]CCO,84.8